Effects of one substituent, calculated (isolated molecules, 298.15 K, machine-learned potential, ±2 kJ/mol)

Bond dissociation enthalpy:

| substituent | molecule | product | bond dissociation enthalpy (kJ/mol) |
| --- | --- | --- | --- |
| amino | NCCCCc1ccccc1 | NCC[CH]Cc1ccccc1 + [H] | 412.7 |
| nitro | O=[N+]([O-])CCCCc1ccccc1 | O=[N+]([O-])CC[CH]Cc1ccccc1 + [H] | 414.4 |
| dimethylamino | CN(C)CCCCc1ccccc1 | CN(C)CC[CH]Cc1ccccc1 + [H] | 414.7 |
| ethyl | CCCCCCc1ccccc1 | CCCC[CH]Cc1ccccc1 + [H] | 415.1 |
| chloro | ClCCCCc1ccccc1 | ClCC[CH]Cc1ccccc1 + [H] | 415.5 |
| propynyl | CC#CCCCCc1ccccc1 | CC#CCC[CH]Cc1ccccc1 + [H] | 415.7 |
| propargyl | C#CCCCCCc1ccccc1 | C#CCCC[CH]Cc1ccccc1 + [H] | 416.0 |
| aminomethyl | NCCCCCc1ccccc1 | NCCC[CH]Cc1ccccc1 + [H] | 416.3 |

Proton affinity:

| substituent | molecule | product | proton affinity (kJ/mol) |
| --- | --- | --- | --- |
| chloro | NC(F)C(=O)OCCl | NC(F)C(=[OH+])OCCl | 796.8 |
| ethynyl | C#CCOC(=O)C(N)F | C#CCOC(=[OH+])C(N)F | 817.3 |
| carboxy | NC(F)C(=O)OCC(=O)O | NC(F)C(=[OH+])OCC(=O)O | 818.5 |
| methoxycarbonyl | COC(=O)COC(=O)C(N)F | COC(=O)COC(=[OH+])C(N)F | 826.4 |
| methylthio | CSCOC(=O)C(N)F | CSCOC(=[OH+])C(N)F | 833.0 |
| methoxy | COCOC(=O)C(N)F | COCOC(=[OH+])C(N)F | 834.2 |
| acetyl | CC(=O)COC(=O)C(N)F | CC(=O)COC(=[OH+])C(N)F | 834.3 |
| tert-butyl | CC(C)(C)COC(=O)C(N)F | CC(C)(C)COC(=[OH+])C(N)F | 838.8 |

| substituent | molecule | product | proton affinity (kJ/mol) |
| --- | --- | --- | --- |
| cyano | CSCC(=O)Nc1cccc(C#N)c1 | CSCC(=[OH+])Nc1cccc(C#N)c1 | 865.5 |
| formyl | CSCC(=O)Nc1cccc(C=O)c1 | CSCC(=[OH+])Nc1cccc(C=O)c1 | 881.5 |
| ethynyl | C#Cc1cccc(NC(=O)CSC)c1 | C#Cc1cccc(NC(=[OH+])CSC)c1 | 890.2 |
| H | CSCC(=O)Nc1ccccc1 | CSCC(=[OH+])Nc1ccccc1 | 896.0 |
| vinyl | C=Cc1cccc(NC(=O)CSC)c1 | C=Cc1cccc(NC(=[OH+])CSC)c1 | 896.9 |
| ethyl | CCc1cccc(NC(=O)CSC)c1 | CCc1cccc(NC(=[OH+])CSC)c1 | 902.3 |
| isopropyl | CSCC(=O)Nc1cccc(C(C)C)c1 | CSCC(=[OH+])Nc1cccc(C(C)C)c1 | 902.4 |
| methoxy | COc1cccc(NC(=O)CSC)c1 | COc1cccc(NC(=[OH+])CSC)c1 | 905.0 |